**Calculated bonds broken and formed (isolated molecules, 298.15 K, bond dissociation enthalpies in kJ/mol, ±2 kJ/mol)**

CCCC(C)S(C)(=O)=O + Br (hydrogen bromide) → CBr (bromomethane) + CCC(C)S(C)(=O)=O: ΔH 21.4 kJ/mol
  broken: C-C in CCCC(C)S(C)(=O)=O 374.8, Br-H in Br (hydrogen bromide) 364.7
  formed: C-Br in CBr (bromomethane) 293.5, C-H in CCC(C)S(C)(=O)=O 424.6

COC(=O)C(C)CC(=O)O + BrBr (bromine) → COC(=O)C(C)CBr + O=C(O)Br: ΔH 1.4 kJ/mol
  broken: C-C in COC(=O)C(C)CC(=O)O 395.0, Br-Br in BrBr (bromine) 192.5
  formed: C-Br in COC(=O)C(C)CBr 298.4, C-Br in O=C(O)Br 287.7

COC(=O)C(C)CC(C)(C)C + O (water) → CC(C)(C)O (tert-butanol) + COC(=O)C(C)C: ΔH 29.0 kJ/mol
  broken: C-C in COC(=O)C(C)CC(C)(C)C 361.8, O-H in O (water) 496.4
  formed: C-O in CC(C)(C)O (tert-butanol) 402.1, C-H in COC(=O)C(C)C 427.1

COC(=O)C(C)CC(F)(F)F + N (ammonia) → COC(=O)C(C)CN + FC(F)F (fluoroform): ΔH 60.6 kJ/mol
  broken: C-C in COC(=O)C(C)CC(F)(F)F 423.7, N-H in N (ammonia) 448.6
  formed: C-N in COC(=O)C(C)CN 365.6, C-H in FC(F)F (fluoroform) 446.1